Acidities of CC(=O)NCOC(=O)Cc1ccc(F)cc1 (computed, gas phase, 298.15 K, ±0.03 eV)

| ion formed | atom | deprotonation enthalpy (eV) |
| --- | --- | --- |
| CC(=O)NCOC(=O)[CH-]c1ccc(F)cc1 | C | 14.908 |
| CC(=O)[N-]COC(=O)Cc1ccc(F)cc1 | N | 15.184 |
| [CH2-]C(=O)NCOC(=O)Cc1ccc(F)cc1 | C | 15.819 |